# Reaction enthalpies from bond strengths (calculated, gas phase, 298.15 K, bond dissociation enthalpies in kJ/mol, machine-learned potential, ±2 kJ/mol)

O=CC=CC(O)O + OO → OC=CC(O)O + O=CO
Broken: C-C in O=CC=CC(O)O 407.2, O-O in OO 209.5
Formed: C-O in OC=CC(O)O 474.8, C-O in O=CO 456.8
ΔH = 616.7 - 931.6 = -314.9 kJ/mol

O=CC=CC(O)[SiH3] + ClCl → OC([SiH3])Cl + O=CC=CCl
Broken: C-C in O=CC=CC(O)[SiH3] 394.8, Cl-Cl in ClCl 242.0
Formed: C-Cl in OC([SiH3])Cl 322.6, C-Cl in O=CC=CCl 397.8
ΔH = 636.8 - 720.4 = -83.6 kJ/mol